**Computed geometry (isolated molecules, Å, at the energy minimum)**

30
C14H16
H -0.4177 0.8226 -2.5920
H 1.5081 -4.0332 2.0207
H 0.4773 -3.2427 -0.7509
H 3.4414 0.8818 -0.7357
H -1.5931 -1.7266 -0.1713
H -1.7724 3.5566 -0.5254
C -1.2501 -1.6307 0.8597
H -1.7330 -2.4192 1.4411
H 2.6030 2.5098 0.9308
H -3.6541 1.7645 -0.2597
H 0.2619 3.2875 0.8316
C 0.2701 -1.8249 0.9200
H 1.9231 0.0431 -2.5013
H 0.7412 -0.9926 0.3904
C -1.6408 -0.2789 1.3882
H -2.0238 2.5829 -1.9578
C 1.9448 2.1370 0.1586
C -1.6752 2.5440 -0.9238
C 1.5626 0.7521 -1.7689
H 0.6061 -1.7813 1.9583
C 0.6916 -3.1214 0.3066
C -2.5858 1.6169 -0.1456
H -1.4310 -0.0702 2.4328
C -0.2364 2.1133 -0.8898
C 0.6264 2.5772 0.1005
H 1.5571 -5.0375 0.4699
C 2.4166 1.2227 -0.7765
C 1.2824 -4.1174 0.9654
C 0.2457 1.1936 -1.8208
C -2.1458 0.6710 0.6447
SMILES: C=CCCC=C=CCc1ccccc1

31
C12H15ClO3
H 1.2541 0.2918 0.7241
C -0.5406 -3.2054 0.9374
H -2.1474 1.7731 1.3839
C 0.8113 1.1810 -1.8754
Cl 3.0098 2.1477 -5.1626
C 2.2130 1.1346 -3.9292
H -1.9155 -3.4689 4.0147
C -0.5557 1.2732 0.0575
H 2.9831 0.5346 -3.4569
C 0.4473 0.8960 1.1407
H -1.1501 3.1530 0.9032
O 0.1690 1.9568 -0.9921
C -0.4755 -1.0951 2.0807
O 0.8322 -0.0249 -1.8329
C 1.4967 2.0123 -2.9271
H -2.3176 2.4653 -0.2371
C -1.4346 -3.0236 3.1552
H -1.3012 -1.0659 4.0490
O -0.1808 0.2342 2.2207
C -1.0968 -1.6805 3.1840
C -0.1948 -1.8538 0.9479
C -1.6104 2.2292 0.5549
H 0.2719 -1.4209 0.0752
H 0.8711 1.8072 1.5610
H -1.4221 -4.8437 2.0067
H -1.0050 0.3767 -0.3657
H -0.3233 -3.7909 0.0550
C -1.1573 -3.7969 2.0294
H 1.5244 0.4761 -4.4470
H 2.1938 2.6913 -2.4362
H 0.7509 2.6363 -3.4190
SMILES: C[C@H](COc1ccccc1)OC(=O)CCCl

20
C7H8N2O3
C 2.6726 1.8040 0.9911
C 0.3127 0.0727 -1.1593
C -2.8340 -1.4859 0.2592
O 2.8911 -1.1462 0.7844
H 1.1312 2.0587 -1.0287
O 1.3063 -0.8846 -0.7739
N 3.5355 2.5532 1.1636
H -0.2837 1.8185 0.0056
C 2.0320 -0.4820 0.3008
C 0.6215 1.3570 -0.3727
H 1.0034 0.7454 1.6721
H -2.6372 -2.5029 0.5938
N -1.0061 -0.4602 -0.9797
H -1.4172 -0.9241 -1.7698
O -0.9745 -0.3819 1.2782
H 0.4358 0.2280 -2.2271
C -1.5317 -0.7322 0.2555
C 1.5545 0.9010 0.7469
H -3.3101 -1.5183 -0.7177
H -3.5020 -1.0202 0.9778
SMILES: CC(=O)N[C@H]1C[C@H](C#N)C(=O)O1

20
C7H8N2O3
H 0.1687 -1.4700 -3.5424
C 0.2546 -2.2268 -2.7631
H 0.6490 -0.5168 2.1277
H -0.9476 1.2696 2.6351
N 0.2186 -0.8258 -0.7813
O -1.1860 3.2387 0.5301
H 1.3113 -2.3900 -2.5594
C -0.4109 -0.1219 0.2682
N 1.5011 3.1827 3.1153
O -1.5768 -2.1428 -1.2165
C -0.4770 -1.7526 -1.5369
H -0.2021 -3.1457 -3.1127
C -0.8158 2.1196 0.6937
C -0.1447 1.5305 1.9419
H 1.5089 0.5314 0.9897
O -0.9477 1.1387 -0.2233
C 0.5298 0.2762 1.3960
H -1.2524 -0.7234 0.6038
C 0.7523 2.4714 2.5971
H 1.0668 -0.4427 -1.1628
SMILES: CC(=O)N[C@H]1C[C@@H](C#N)C(=O)O1

32
C11H20O
C -2.3382 -0.0911 -0.8284
H -0.3632 0.3948 -1.4263
H 0.9533 1.6342 1.8835
H 1.4271 1.4710 0.2163
C -0.5345 0.7181 0.6929
H 0.6606 -1.8940 -2.3461
H 1.0834 -1.0821 1.7807
C 1.7570 -0.3048 1.4209
C -1.2284 2.0773 0.5850
H -0.2704 -1.8682 0.5394
H 1.2281 -2.9005 -1.0337
C 0.9413 0.9394 1.0402
H 3.5498 -0.2046 0.2615
C 2.0766 -0.9264 -1.0873
H 2.3953 -0.0591 2.2714
C 0.9078 -1.8847 -1.2812
O -2.8810 1.2055 -0.9472
C -0.3710 -1.5670 -0.5026
C -0.8331 -0.1031 -0.5712
H -3.2212 1.4211 1.0717
H -2.8462 -0.6325 -0.0157
H 1.7801 0.0739 -1.4099
H 2.8735 -1.2287 -1.7707
H -1.1189 2.6249 1.5242
C 2.6685 -0.8492 0.3153
H -2.5588 -0.6026 -1.7646
H 3.0329 -1.8375 0.6082
H -0.9919 0.1760 1.5329
H -3.1718 2.9012 0.0972
C -2.6993 1.9334 0.2516
H -1.1625 -2.2032 -0.9106
H -0.7448 2.6686 -0.1974
SMILES: C1CCC[C@H]2COCC[C@@H]2CC1

20
C5H11O3P
H 1.2340 3.2886 1.0195
H 1.9090 -0.6053 -1.1396
H -0.4201 -3.0799 0.9521
O 1.4168 0.7018 1.1275
C -1.7745 -0.6417 -0.2494
P -0.2811 -1.4773 -0.8061
H 0.6797 0.3258 -2.0253
H -2.1162 0.0362 -1.0293
H 1.2291 -2.9126 0.3324
O 0.3072 2.0052 -0.3244
H -0.3055 2.6070 1.5670
C 0.2351 2.9966 0.7083
H -1.6074 -0.0837 0.6717
C 0.9298 -0.1334 -1.0716
C 0.3348 -2.3660 0.6265
H -0.2926 3.8346 0.2688
H 0.5796 -1.6807 1.4365
C 0.9410 0.8779 0.0329
O -0.4584 -2.2965 -2.0179
H -2.5406 -1.3965 -0.0798
SMILES: COC(=O)CP(C)(C)=O